Conformers, computed (isolated molecules, atoms numbered as in the SMILES, hydrogens last, from a machine-learned potential, ±0.4 kJ/mol)

N#CC/C=C/C=C/C=C\OC(F)(F)F

conformer	shape	ΔE (kJ/mol)
1	C2-C3-C4-C5 0°; C4-C5-C6-C7 180°; C6-C7-C8-C9 -180°; C8-C9-O10-C11 -180°; C9-O10-C11-F12 -60°	0.00
2	C2-C3-C4-C5 123°; C4-C5-C6-C7 180°; C6-C7-C8-C9 180°; C8-C9-O10-C11 -180°; C9-O10-C11-F12 180°	2.79
3	C2-C3-C4-C5 -1°; C4-C5-C6-C7 180°; C6-C7-C8-C9 0°; C8-C9-O10-C11 -178°; C9-O10-C11-F12 -60°	9.02
4	C2-C3-C4-C5 0°; C4-C5-C6-C7 -31°; C6-C7-C8-C9 180°; C8-C9-O10-C11 -177°; C9-O10-C11-F12 -60°	12.22
5	C2-C3-C4-C5 -121°; C4-C5-C6-C7 -29°; C6-C7-C8-C9 180°; C8-C9-O10-C11 -178°; C9-O10-C11-F12 -180°	16.00

N#CC/C=C/C=C\C=C/OC(F)(F)F

conformer	shape	ΔE (kJ/mol)
1	C2-C3-C4-C5 0°; C4-C5-C6-C7 180°; C6-C7-C8-C9 180°; C8-C9-O10-C11 180°; C9-O10-C11-F12 -60°	0.00
2	C2-C3-C4-C5 -122°; C4-C5-C6-C7 -180°; C6-C7-C8-C9 -180°; C8-C9-O10-C11 -180°; C9-O10-C11-F12 180°	5.18
3	C2-C3-C4-C5 1°; C4-C5-C6-C7 175°; C6-C7-C8-C9 -48°; C8-C9-O10-C11 -169°; C9-O10-C11-F12 -58°	13.99
4	C2-C3-C4-C5 -1°; C4-C5-C6-C7 -44°; C6-C7-C8-C9 174°; C8-C9-O10-C11 176°; C9-O10-C11-F12 61°	14.19
5	C2-C3-C4-C5 -120°; C4-C5-C6-C7 -43°; C6-C7-C8-C9 174°; C8-C9-O10-C11 175°; C9-O10-C11-F12 -179°	15.54

O=C(NC[N+](=O)[O-])[C@H](CCl)C1CC1

conformer	shape	ΔE (kJ/mol)
1	O1-C2-N3-C4 -12°; C2-N3-C4-N5 -79°; N3-C4-N5-O6 175°; O1-C2-C8-C9 -45°; C2-C8-C9-Cl10 -69°	0.00
2	O1-C2-N3-C4 -14°; C2-N3-C4-N5 -72°; N3-C4-N5-O6 -4°; O1-C2-C8-C9 108°; C2-C8-C9-Cl10 80°	4.97
3	O1-C2-N3-C4 -13°; C2-N3-C4-N5 -78°; N3-C4-N5-O6 -5°; O1-C2-C8-C9 -46°; C2-C8-C9-Cl10 168°	5.24
4	O1-C2-N3-C4 -8°; C2-N3-C4-N5 -83°; N3-C4-N5-O6 -12°; O1-C2-C8-C9 56°; C2-C8-C9-Cl10 67°	6.43
5	O1-C2-N3-C4 -8°; C2-N3-C4-N5 -83°; N3-C4-N5-O6 -11°; O1-C2-C8-C9 47°; C2-C8-C9-Cl10 67°	9.33

COC(=O)/C=C/[C@H](O)CCO

conformer	shape	ΔE (kJ/mol)
1	C1-O2-C3-O4 0°; O2-C3-C5-C6 180°; C5-C6-C7-O8 5°; C6-C7-O8-H18 -166°; C6-C7-C9-C10 -167°; hydrogen bond O8-H···O11 1.95 Å	0.00
2	C1-O2-C3-O4 0°; O2-C3-C5-C6 -176°; C5-C6-C7-O8 -127°; C6-C7-O8-H18 -78°; C6-C7-C9-C10 50°; hydrogen bond O8-H···O11 1.99 Å	6.90
3	C1-O2-C3-O4 0°; O2-C3-C5-C6 -179°; C5-C6-C7-O8 -2°; C6-C7-O8-H18 -64°; C6-C7-C9-C10 174°	9.40
4	C1-O2-C3-O4 0°; O2-C3-C5-C6 1°; C5-C6-C7-O8 -123°; C6-C7-O8-H18 63°; C6-C7-C9-C10 -177°	10.21
5	C1-O2-C3-O4 0°; O2-C3-C5-C6 -1°; C5-C6-C7-O8 126°; C6-C7-O8-H18 -56°; C6-C7-C9-C10 -177°; hydrogen bond O11-H···O8 2.04 Å	11.13

Cc1cccc(C(=O)NCC(=O)O)c1

conformer	shape	ΔE (kJ/mol)
1	C5-C6-C7-O8 -161°; C6-C7-N9-C10 178°; C7-N9-C10-C11 -174°; N9-C10-C11-O12 3°; C10-C11-O13-H24 -180°	0.00
2	C5-C6-C7-O8 19°; C6-C7-N9-C10 178°; C7-N9-C10-C11 -175°; N9-C10-C11-O12 3°; C10-C11-O13-H24 -180°	0.43
3	C5-C6-C7-O8 -156°; C6-C7-N9-C10 -175°; C7-N9-C10-C11 -77°; N9-C10-C11-O12 -121°; C10-C11-O13-H24 0°; hydrogen bond O13-H···O8 1.75 Å	1.81
4	C5-C6-C7-O8 -156°; C6-C7-N9-C10 -175°; C7-N9-C10-C11 -77°; N9-C10-C11-O12 -121°; C10-C11-O13-H24 0°; hydrogen bond O13-H···O8 1.75 Å	1.89
5	C5-C6-C7-O8 24°; C6-C7-N9-C10 -174°; C7-N9-C10-C11 -77°; N9-C10-C11-O12 -122°; C10-C11-O13-H24 -1°; hydrogen bond O13-H···O8 1.74 Å	2.62

OCOCF

conformer	shape	ΔE (kJ/mol)
1	H6-O1-C2-O3 67°; O1-C2-O3-C4 70°; C2-O3-C4-F5 74°	0.00
2	H6-O1-C2-O3 -61°; O1-C2-O3-C4 88°; C2-O3-C4-F5 -66°	2.83
3	H6-O1-C2-O3 -95°; O1-C2-O3-C4 56°; C2-O3-C4-F5 61°	7.52
4	H6-O1-C2-O3 -68°; O1-C2-O3-C4 -165°; C2-O3-C4-F5 -71°	10.54